Isomers, calculated (isolated molecules, 298.15 K, ±0.2 kcal/mol)

C12H16N2O4:

| isomer | enthalpy above the lowest of these (kcal/mol) |
| --- | --- |
| COCC/N=C(\Cc1ccc([N+](=O)[O-])cc1)OC | 0.0 |
| COCC/N=C(/Cc1ccc([N+](=O)[O-])cc1)OC | 4.3 |

C8H12O3:

| isomer | enthalpy above the lowest of these (kcal/mol) |
| --- | --- |
| COC(=O)[C@@H]1C[C@H]1/C=C/CO | 0.2 |
| COC(=O)[C@@H]1C[C@@H]1/C=C/CO | 0.0 |
| COC(=O)[C@@H]1C[C@H]1/C=C\CO | 0.7 |
| COC(=O)[C@@H]1C[C@@H]1/C=C\CO | 1.2 |

C13H15NO2:

| isomer | enthalpy above the lowest of these (kcal/mol) |
| --- | --- |
| C=C(C)CC(=O)/C=C(\O)c1ccc(N)cc1 | 0.0 |
| C=C(C)CC(=O)/C=C(/O)c1ccc(N)cc1 | 14.0 |

C8H14F2NP:

| isomer | enthalpy above the lowest of these (kcal/mol) |
| --- | --- |
| C=C[C@@H](N/C=C/P(C)C)C(F)F | 0.0 |
| C=C[C@@H](N/C=C\P(C)C)C(F)F | 0.6 |